Deprotonation enthalpies (computed, isolated molecules, 298.15 K):

O=C(Nc1ccccc1)C(Cn1nccn1)OC#Cc1cnsc1 (±3 kJ/mol)

| ion formed | atom | deprotonation enthalpy (kJ/mol) |
| --- | --- | --- |
| O=C([N-]c1ccccc1)C(Cn1nccn1)OC#Cc1cnsc1 | N | 1401.6 |
| O=C(Nc1ccccc1)[C-](Cn1nccn1)OC#Cc1cnsc1 | C | 1460.4 |

OB(O)C1CCNC(C=CCn2cnc(S)n2)C1 (±3 kJ/mol)

| ion formed | atom | deprotonation enthalpy (kJ/mol) |
| --- | --- | --- |
| OB(O)C1CCNC(C=CCn2cnc([S-])n2)C1 | S | 1400.9 |
| [O-]B(O)C1CCNC(C=CCn2cnc(S)n2)C1 | O | 1418.3 |
| OB(O)C1CC[N-]C(C=CCn2cnc(S)n2)C1 | N | 1548.8 |

CC(N)N (±1.6 kJ/mol)

| ion formed | atom | deprotonation enthalpy (kJ/mol) |
| --- | --- | --- |
| CC([NH-])N | N | 1634.5 |

C#Cc1ccc2cc(C(C)(C)C)oc2c1 (±3 kJ/mol)

| ion formed | atom | deprotonation enthalpy (kJ/mol) |
| --- | --- | --- |
| [C-]#Cc1ccc2cc(C(C)(C)C)oc2c1 | C | 1553.7 |

Oc1cccc2cc(S)[nH]c12 (±2 kJ/mol)

| ion formed | atom | deprotonation enthalpy (kJ/mol) |
| --- | --- | --- |
| Oc1cccc2cc([S-])[nH]c12 | S | 1387.3 |
| Oc1cccc2cc(S)[n-]c12 | N | 1410.8 |
| [O-]c1cccc2cc(S)[nH]c12 | O | 1429.5 |

O=C(O)C=CP (±1.8 kJ/mol)

| ion formed | atom | deprotonation enthalpy (kJ/mol) |
| --- | --- | --- |
| O=C([O-])C=CP | O | 1414.6 |

CC1NC1C(N)=O (±1.8 kJ/mol)

| ion formed | atom | deprotonation enthalpy (kJ/mol) |
| --- | --- | --- |
| CC1NC1C([NH-])=O | N | 1482.0 |
| CC1[N-]C1C(N)=O | N | 1552.8 |
| CC1N[C-]1C(N)=O | C | 1608.2 |